## Computed geometry (gas phase, Å, at the energy minimum)

25
C8H14NOP
H -0.678 4.419 0.640
H -0.007 -4.036 -0.765
C -1.023 -3.719 -0.995
C 1.536 1.727 0.423
C 0.189 2.399 0.317
H -1.596 -3.540 2.038
C -0.965 -2.732 1.669
H -1.710 -4.539 -0.791
H -1.250 2.920 -1.301
C -0.216 2.991 -1.003
N 0.512 -0.494 0.355
H -1.094 -3.481 -2.055
C 1.519 0.349 -0.184
H -1.068 -1.879 2.335
H -0.028 -1.012 -1.567
C -0.186 -1.149 -0.490
C 0.127 3.889 0.156
O 2.306 -0.035 -1.018
H -0.598 1.941 0.899
H 0.498 2.928 -1.812
H 1.064 4.423 0.113
H 0.077 -3.049 1.663
H 2.299 2.306 -0.096
P -1.535 -2.259 -0.002
H 1.827 1.632 1.471
SMILES: CP(C)/C=N/C(=O)CC1CC1

22
C6H12NO2P
H 1.494 3.486 -0.072
P 0.161 -2.648 -0.533
H -0.420 1.604 2.336
C -0.003 -2.792 -2.358
H -1.958 -3.726 -0.151
C 0.442 -0.858 -0.453
C 0.135 1.276 0.321
O 1.709 3.746 0.828
O 0.148 1.913 -0.711
H -0.321 3.847 1.228
N -0.191 -0.097 0.354
H -0.778 -2.138 -2.757
H 1.300 1.397 2.077
H -0.245 -3.825 -2.603
C 0.404 1.876 1.674
H -1.642 -2.480 1.063
H 1.238 -0.455 -1.091
H -2.202 -2.007 -0.549
H 0.949 -2.552 -2.828
C -1.585 -2.715 0.003
H 0.771 3.768 2.611
C 0.591 3.381 1.611
SMILES: CP(C)/C=N/C(=O)CCO

22
C6H12NO2P
C -1.866 -2.118 -1.670
C -0.519 -1.432 -1.808
O -1.574 0.552 -0.957
N 0.680 0.645 -1.332
H -0.208 -1.401 -2.854
O -2.859 -1.501 -2.462
H 2.298 1.361 -0.369
C -0.555 -0.016 -1.294
H -1.786 -3.146 -2.017
H 0.333 2.666 1.720
C 2.389 0.681 2.303
H -2.161 -2.138 -0.618
H 2.722 1.700 2.103
C 1.346 0.836 -0.265
H -1.101 1.713 1.275
H 2.219 0.572 3.373
H -0.460 1.633 2.927
H 0.257 -1.971 -1.258
H -2.970 -0.616 -2.101
C -0.194 1.725 1.875
H 3.173 -0.018 2.016
P 0.837 0.273 1.413
SMILES: CP(C)/C=N\C(=O)CCO